## Isomers (calculated, gas phase, 298.15 K, ±0.011 eV)

### C6H11NO2

| isomer | enthalpy above the lowest of these (eV) |
| --- | --- |
| C/C(=C/[N+](=O)[O-])C(C)C | 0.022 |
| C/C(=C\[N+](=O)[O-])C(C)C | 0.000 |

### C12H14ClNO2

| isomer | enthalpy above the lowest of these (eV) |
| --- | --- |
| CN(/C=C\c1ccc(Cl)cc1)CCC(=O)O | 0.195 |
| CN(/C=C/c1ccc(Cl)cc1)CCC(=O)O | 0.000 |

### C12H23NO2S

| isomer | enthalpy above the lowest of these (eV) |
| --- | --- |
| C1CC[C@H](CO[C@@H]2CCOCCN2)CSC1 | 0.023 |
| C1CC[C@H](CO[C@H]2CCOCCN2)CSC1 | 0.000 |